Calculated bond dissociation enthalpies (isolated molecules, 298.15 K, ±0.5 kcal/mol)

COc1cocc1OC

bond: radicals formed, bond dissociation enthalpy (kcal/mol)
C-O: methyl radical ([CH3]) + COc1cocc1[O], 59.0
C-H: [CH2]Oc1cocc1OC + hydrogen atom ([H]), 98.1
C-O: methoxy radical (C[O]) + COc1[c]coc1, 104.2
C-H: COc1[c]occ1OC + hydrogen atom ([H]), 120.2

COc1cocc1SC

C-O: methyl radical ([CH3]) + CSc1cocc1[O], 59.4
C-S: COc1cocc1[S] + methyl radical ([CH3]), 65.3
C-S: COc1[c]coc1 + C[S], 94.0
C-H: [CH2]Sc1cocc1OC + hydrogen atom ([H]), 95.4
C-H: [CH2]Oc1cocc1SC + hydrogen atom ([H]), 98.4
C-O: methoxy radical (C[O]) + CSc1[c]coc1, 106.0
C-H: COc1[c]occ1SC + hydrogen atom ([H]), 120.1
C-H: COc1co[c]c1SC + hydrogen atom ([H]), 120.2

CS(=O)(=O)c1ccoc1

C-S: methyl radical ([CH3]) + O=[S](=O)c1ccoc1, 72.8
C-S: C[S](=O)=O + [c]1ccoc1, 88.7
C-H: [CH2]S(=O)(=O)c1ccoc1 + hydrogen atom ([H]), 104.3
C-H: CS(=O)(=O)c1c[c]oc1 + hydrogen atom ([H]), 120.6
C-H: CS(=O)(=O)c1[c]coc1 + hydrogen atom ([H]), 121.7
C-H: CS(=O)(=O)c1[c]occ1 + hydrogen atom ([H]), 122.0

CSc1ccoc1

C-S: methyl radical ([CH3]) + [S]c1ccoc1, 64.6
C-S: C[S] + [c]1ccoc1, 92.3
C-H: [CH2]Sc1ccoc1 + hydrogen atom ([H]), 94.4
C-H: CSc1c[c]oc1 + hydrogen atom ([H]), 119.3
C-H: CSc1[c]coc1 + hydrogen atom ([H]), 120.4
C-H: CSc1[c]occ1 + hydrogen atom ([H]), 120.7

CSc1cocc1Br

C-S: methyl radical ([CH3]) + [S]c1cocc1Br, 66.0
C-Br: CSc1[c]coc1 + bromine atom ([Br]), 87.5
C-S: C[S] + Brc1[c]coc1, 94.4
C-H: [CH2]Sc1cocc1Br + hydrogen atom ([H]), 95.4
C-H: CSc1[c]occ1Br + hydrogen atom ([H]), 120.6
C-H: CSc1co[c]c1Br + hydrogen atom ([H]), 120.9

CSc1cocc1C#N

C-S: methyl radical ([CH3]) + N#Cc1cocc1[S], 67.3
C-S: C[S] + N#Cc1[c]coc1, 94.4
C-H: [CH2]Sc1cocc1C#N + hydrogen atom ([H]), 95.8
C-H: CSc1co[c]c1C#N + hydrogen atom ([H]), 120.4
C-H: CSc1[c]occ1C#N + hydrogen atom ([H]), 121.7
C-C: CSc1[c]coc1 + [C]#N, 141.1